Bond strengths, computed (isolated molecules, 298.15 K, machine-learned potential, ±2 kJ/mol)

CN(C)c1cnc(Cc2ccccc2)cn1:

bond: radicals formed; bond dissociation enthalpy (kJ/mol)
- C-H: CN(C)c1cnc(Cc2cc[c]cc2)cn1 + hydrogen atom ([H]); 471.8
- C-H: CN(C)c1cnc(Cc2[c]cccc2)cn1 + hydrogen atom ([H]); 470.3
- C-H: CN(C)c1cnc(Cc2c[c]ccc2)cn1 + hydrogen atom ([H]); 470.0
- C-H: CN(C)c1cnc(Cc2ccccc2)[c]n1 + hydrogen atom ([H]); 445.5
- C-H: CN(C)c1[c]nc(Cc2ccccc2)cn1 + hydrogen atom ([H]); 434.1
- C-N: C[N]C + [c]1cnc(Cc2ccccc2)cn1; 401.9
- C-H: [CH2]N(C)c1cnc(Cc2ccccc2)cn1 + hydrogen atom ([H]); 379.7
- C-C: [CH2]c1cnc(N(C)C)cn1 + phenyl radical ([c]1ccccc1); 377.0
- C-C: CN(C)c1cn[c]cn1 + benzyl radical ([CH2]c1ccccc1); 371.2
- C-H: CN(C)c1cnc([CH]c2ccccc2)cn1 + hydrogen atom ([H]); 336.0
- C-N: methyl radical ([CH3]) + C[N]c1cnc(Cc2ccccc2)cn1; 304.6

CN(C)c1cnc(Cl)cn1:

- C-H: CN(C)c1cnc(Cl)[c]n1 + hydrogen atom ([H]); 451.8
- C-H: CN(C)c1[c]nc(Cl)cn1 + hydrogen atom ([H]); 439.8
- C-N: C[N]C + Clc1cn[c]cn1; 408.4
- C-Cl: CN(C)c1cn[c]cn1 + chlorine atom ([Cl]); 392.1
- C-H: [CH2]N(C)c1cnc(Cl)cn1 + hydrogen atom ([H]); 380.8
- C-N: methyl radical ([CH3]) + C[N]c1cnc(Cl)cn1; 307.4

CN(C)c1cnc(F)cn1:

- C-F: CN(C)c1cn[c]cn1 + fluorine atom ([F]); 524.0
- C-H: CN(C)c1cnc(F)[c]n1 + hydrogen atom ([H]); 450.7
- C-H: CN(C)c1[c]nc(F)cn1 + hydrogen atom ([H]); 442.8
- C-N: C[N]C + Fc1cn[c]cn1; 405.9
- C-H: [CH2]N(C)c1cnc(F)cn1 + hydrogen atom ([H]); 380.5
- C-N: methyl radical ([CH3]) + C[N]c1cnc(F)cn1; 305.1

CN(C)c1cnc(N(C)C)cn1:

- C-H: CN(C)c1[c]nc(N(C)C)cn1 + hydrogen atom ([H]); 435.1
- C-N: C[N]C + CN(C)c1cn[c]cn1; 395.9
- C-H: [CH2]N(C)c1cnc(N(C)C)cn1 + hydrogen atom ([H]); 378.4
- C-N: methyl radical ([CH3]) + C[N]c1cnc(N(C)C)cn1; 282.1

CN(C)c1cnc(N)cn1:

- C-H: CN(C)c1cnc(N)[c]n1 + hydrogen atom ([H]); 441.5
- C-H: CN(C)c1[c]nc(N)cn1 + hydrogen atom ([H]); 439.1
- C-N: CN(C)c1cn[c]cn1 + amino radical ([NH2]); 432.9
- C-N: C[N]C + Nc1cn[c]cn1; 396.7
- C-H: [CH2]N(C)c1cnc(N)cn1 + hydrogen atom ([H]); 378.8
- N-H: CN(C)c1cnc([NH])cn1 + hydrogen atom ([H]); 367.0
- C-N: methyl radical ([CH3]) + C[N]c1cnc(N)cn1; 286.2

CN(C)c1cnc(S(C)(=O)=O)cn1:

- C-H: CN(C)c1cnc(S(C)(=O)=O)[c]n1 + hydrogen atom ([H]); 457.9
- C-H: CN(C)c1[c]nc(S(C)(=O)=O)cn1 + hydrogen atom ([H]); 438.0
- C-H: [CH2]S(=O)(=O)c1cnc(N(C)C)cn1 + hydrogen atom ([H]); 437.5
- C-N: C[N]C + CS(=O)(=O)c1cn[c]cn1; 416.6
- C-H: [CH2]N(C)c1cnc(S(C)(=O)=O)cn1 + hydrogen atom ([H]); 381.8
- C-S: CN(C)c1cn[c]cn1 + C[S](=O)=O; 330.4
- C-N: methyl radical ([CH3]) + C[N]c1cnc(S(C)(=O)=O)cn1; 320.6
- C-S: CN(C)c1cnc([S](=O)=O)cn1 + methyl radical ([CH3]); 303.1

CN(C)c1cnc(S)cn1:

- C-H: CN(C)c1cnc(S)[c]n1 + hydrogen atom ([H]); 446.7
- C-H: CN(C)c1[c]nc(S)cn1 + hydrogen atom ([H]); 438.6
- C-N: C[N]C + Sc1cn[c]cn1; 403.7
- C-H: [CH2]N(C)c1cnc(S)cn1 + hydrogen atom ([H]); 379.3
- C-S: CN(C)c1cn[c]cn1 + sulfanyl radical ([SH]); 356.4
- S-H: CN(C)c1cnc([S])cn1 + hydrogen atom ([H]); 332.3
- C-N: methyl radical ([CH3]) + C[N]c1cnc(S)cn1; 297.9

CN(C)c1cnc([N+](=O)[O-])cn1:

- C-H: CN(C)c1cnc([N+](=O)[O-])[c]n1 + hydrogen atom ([H]); 454.9
- C-H: CN(C)c1[c]nc([N+](=O)[O-])cn1 + hydrogen atom ([H]); 439.5
- C-N: C[N]C + O=[N+]([O-])c1cn[c]cn1; 422.2
- C-H: [CH2]N(C)c1cnc([N+](=O)[O-])cn1 + hydrogen atom ([H]); 380.4
- C-N: methyl radical ([CH3]) + C[N]c1cnc([N+](=O)[O-])cn1; 323.3
- C-N: CN(C)c1cn[c]cn1 + O=[N+][O-]; 288.1